**Computed tautomers (gas phase, 298.15 K, ±0.4 to 0.9 kcal/mol)**

tautomer A: tautomer B; ΔH (A to B) (kcal/mol); ΔG (A to B) (kcal/mol); B at equilibrium (%)
NCC1C=NC=CC1=S: NCc1cnccc1S; -26.3; -25.8; >99
NCc1c[nH]ccc1=S: NCc1cnccc1S; -5.6; -5.3; >99
N#COB(O)C#Cc1cc2c(nc1C(O)=CCl)SCC2: N#COB(O)C#Cc1cc2c(nc1C(=O)CCl)SCC2; -5.6; -6.6; >99
N#COB(O)C#Cc1cc2c(nc1=C(O)CCl)SCC=2: N#COB(O)C#Cc1cc2c(nc1C(=O)CCl)SCC2; -14.2; -15.2; >99
N#COB(O)C#CC1=CC2=CCSC2=NC1C(O)=CCl: N#COB(O)C#Cc1cc2c(nc1C(=O)CCl)SCC2; -28.2; -28.4; >99
C=C=CC=C(O)OC: C=C=CCC(=O)OC; -20.6; -20.8; >99
CC(C)CC(=O)N(C)C=C(O)O: CC(C)CC(=O)N(C)CC(=O)O; -19.9; -20.0; >99
CC(C)C=C(O)N(C)CC(=O)O: CC(C)CC(=O)N(C)CC(=O)O; -24.3; -24.6; >99
CC(C)C=C(O)N(C)C=C(O)O: CC(C)CC(=O)N(C)CC(=O)O; -46.9; -46.3; >99
OC=CC#CCCO: O=CCC#CCCO; -2.4; -2.2; 97
C=C(O)c1cccc(NCC(=O)OC)c1: COC(=O)CNc1cccc(C(C)=O)c1; -13.1; -13.6; >99
COC(O)=CNc1cccc(C(C)=O)c1: COC(=O)CNc1cccc(C(C)=O)c1; -26.1; -26.1; >99
C=C(O)c1cccc(NC=C(O)OC)c1: COC(=O)CNc1cccc(C(C)=O)c1; -38.8; -39.2; >99
C=C(O)c1cccc(N=CC(O)OC)c1: COC(=O)CNc1cccc(C(C)=O)c1; -34.7; -35.3; >99
N#CC=C1N=C(Br)C=CN1: N#CCc1nccc(Br)n1; -10.1; -10.1; >99
N#CC=C1N=CC=C(Br)N1: N#CCc1nccc(Br)n1; -13.6; -13.6; >99
CP(C)COC(S)=CCl: CP(C)COC(=S)CCl; -13.4; -12.8; >99